# Reaction enthalpies from bond strengths (calculated, isolated molecules, 298.15 K, bond dissociation enthalpies in kJ/mol, ±1.9 kJ/mol)

Cc1ccoc1 + Br -> CBr + c1ccoc1
Broken: C-C in Cc1ccoc1 461.8, Br-H in Br 364.7
Formed: C-Br in CBr 293.5, C-H in c1ccoc1 502.0
ΔH = 826.5 - 795.5 = 31.0 kJ/mol

Cc1cocc1C + S -> CS + Cc1ccoc1
Broken: C-C in Cc1cocc1C 462.2, S-H in S 380.5
Formed: C-S in CS 311.1, C-H in Cc1ccoc1 500.7
ΔH = 842.7 - 811.8 = 30.9 kJ/mol

Cc1cocc1C(N)=O + C -> CC(N)=O + Cc1ccoc1
Broken: C-C in Cc1cocc1C(N)=O 451.5, C-H in C 438.0
Formed: C-C in CC(N)=O 366.9, C-H in Cc1ccoc1 500.7
ΔH = 889.5 - 867.6 = 21.9 kJ/mol